Calculated conformers (gas phase, atoms numbered as in the SMILES, hydrogens last, from a machine-learned potential, ±0.1 kcal/mol)

**O=C(O)C/C=C/c1cccc([C@H]2CO2)c1**

conformer	shape	energy above the lowest (kcal/mol)
1	O1-C2-O3-H16 -1°; O1-C2-C4-C5 -15°; C2-C4-C5-C6 -131°; C5-C6-C7-C8 -17°; C10-C11-C12-C13 128°	0.00
2	O1-C2-O3-H16 0°; O1-C2-C4-C5 14°; C2-C4-C5-C6 130°; C5-C6-C7-C8 -178°; C10-C11-C12-C13 -49°	0.03
3	O1-C2-O3-H16 0°; O1-C2-C4-C5 -9°; C2-C4-C5-C6 -127°; C5-C6-C7-C8 168°; C10-C11-C12-C13 -49°	0.05
4	O1-C2-O3-H16 -1°; O1-C2-C4-C5 -17°; C2-C4-C5-C6 -130°; C5-C6-C7-C8 -16°; C10-C11-C12-C13 -48°	0.15
5	O1-C2-O3-H16 1°; O1-C2-C4-C5 15°; C2-C4-C5-C6 129°; C5-C6-C7-C8 -7°; C10-C11-C12-C13 -48°	0.22

**O=C(O)C/C=C/c1ccccc1**

conformer	shape	energy above the lowest (kcal/mol)
1	O1-C2-O3-H13 0°; O1-C2-C4-C5 -13°; C2-C4-C5-C6 -130°; C5-C6-C7-C8 -15°	0.00
2	O1-C2-O3-H13 -1°; O1-C2-C4-C5 -15°; C2-C4-C5-C6 -131°; C5-C6-C7-C8 174°	0.02
3	O1-C2-O3-H13 1°; O1-C2-C4-C5 13°; C2-C4-C5-C6 135°; C5-C6-C7-C8 19°	0.05
4	O1-C2-O3-H13 0°; O1-C2-C4-C5 -128°; C2-C4-C5-C6 119°; C5-C6-C7-C8 -163°	0.38

**O=C(O)C/C=C\c1ccccc1**

conformer	shape	energy above the lowest (kcal/mol)
1	O1-C2-O3-H13 2°; O1-C2-C4-C5 -104°; C2-C4-C5-C6 106°; C5-C6-C7-C8 142°	0.00
2	O1-C2-O3-H13 1°; O1-C2-C4-C5 17°; C2-C4-C5-C6 -104°; C5-C6-C7-C8 -135°	0.60
3	O1-C2-O3-H13 1°; O1-C2-C4-C5 -87°; C2-C4-C5-C6 -116°; C5-C6-C7-C8 42°	0.73
4	O1-C2-O3-H13 -1°; O1-C2-C4-C5 -1°; C2-C4-C5-C6 125°; C5-C6-C7-C8 89°	2.01